Computed bond strengths (gas phase, 298.15 K, some bonds left out, ±0.02 eV)

C=CN1CCC(Cc2ccccc2)C1:

bond: radicals formed, bond dissociation enthalpy (eV)
C-N: vinyl radical ([CH]=C) + c1ccc(CC2CC[N]C2)cc1, 4.123
C-C: C=CN1C[CH]CC1 + benzyl radical ([CH2]c1ccccc1), 3.290
C-C: [CH2]C1CCN(C=C)C1 + phenyl radical ([c]1ccccc1), 4.483
C-H: [CH]=CN1CCC(Cc2ccccc2)C1 + hydrogen atom ([H]), 4.905
C-H: C=[C]N1CCC(Cc2ccccc2)C1 + hydrogen atom ([H]), 4.610
C-H: C=CN1[CH]CC(Cc2ccccc2)C1 + hydrogen atom ([H]), 3.855
C-H: C=CN1C[CH]C(Cc2ccccc2)C1 + hydrogen atom ([H]), 4.270
C-H: C=CN1CC[C](Cc2ccccc2)C1 + hydrogen atom ([H]), 4.177
C-H: C=CN1CCC([CH]c2ccccc2)C1 + hydrogen atom ([H]), 3.835
C-H: C=CN1CCC(Cc2[c]cccc2)C1 + hydrogen atom ([H]), 4.885
C-H: C=CN1CCC(Cc2c[c]ccc2)C1 + hydrogen atom ([H]), 4.878
C-H: C=CN1CCC(Cc2cc[c]cc2)C1 + hydrogen atom ([H]), 4.895
C-H: C=CN1[CH]C(Cc2ccccc2)CC1 + hydrogen atom ([H]), 3.825

CSc1ccnc(CN)n1:

C-S: methyl radical ([CH3]) + NCc1nccc([S])n1, 3.349
C-S: C[S] + NCc1n[c]ccn1, 3.686
C-C: CSc1ccn[c]n1 + [CH2]N, 4.110
C-N: [CH2]c1nccc(SC)n1 + amino radical ([NH2]), 3.315
C-H: [CH2]Sc1ccnc(CN)n1 + hydrogen atom ([H]), 4.127
C-H: CSc1[c]cnc(CN)n1 + hydrogen atom ([H]), 4.988
C-H: CSc1c[c]nc(CN)n1 + hydrogen atom ([H]), 4.643
C-H: CSc1ccnc([CH]N)n1 + hydrogen atom ([H]), 3.309
N-H: CSc1ccnc(C[NH])n1 + hydrogen atom ([H]), 4.334

CSN1CCOC(C(C)=O)C1:

C-S: methyl radical ([CH3]) + CC(=O)C1CN([S])CCO1, 2.557
N-S: C[S] + CC(=O)C1C[N]CCO1, 2.689
C-C: CSN1C[CH]OCC1 + acetyl radical (C[C]=O), 3.524
C-C: CSN1CCOC([C]=O)C1 + methyl radical ([CH3]), 3.731
C-H: [CH2]SN1CCOC(C(C)=O)C1 + hydrogen atom ([H]), 4.093
C-H: CSN1[CH]COC(C(C)=O)C1 + hydrogen atom ([H]), 4.116
C-H: CSN1C[CH]OC(C(C)=O)C1 + hydrogen atom ([H]), 4.282
C-H: [CH2]C(=O)C1CN(SC)CCO1 + hydrogen atom ([H]), 4.144
C-H: CSN1[CH]C(C(C)=O)OCC1 + hydrogen atom ([H]), 4.056

C[Si](C)(C)C(=O)C=CCO:

C-Si: methyl radical ([CH3]) + C[Si](C)C(=O)C=CCO, 3.904
C-Si: C[Si](C)C + O=[C]C=CCO, 3.293
C-C: C[Si](C)(C)[C]=O + [CH]=CCO, 3.775
C-C: [CH]=CC(=O)[Si](C)(C)C + [CH2]O, 4.194
C-O: [CH2]C=CC(=O)[Si](C)(C)C + hydroxyl radical ([OH]), 3.301
C-H: [CH2][Si](C)(C)C(=O)C=CCO + hydrogen atom ([H]), 4.353
C-H: C[Si](C)(C)C(=O)[C]=CCO + hydrogen atom ([H]), 4.664
C-H: C[Si](C)(C)C(=O)C=[C]CO + hydrogen atom ([H]), 4.582
C-H: C[Si](C)(C)C(=O)C=C[CH]O + hydrogen atom ([H]), 2.813
O-H: C[Si](C)(C)C(=O)C=CC[O] + hydrogen atom ([H]), 4.588

O=C(O)N1CCC(Br)CC1:

C-O: O=[C]N1CCC(Br)CC1 + hydroxyl radical ([OH]), 4.675
C-N: O=[C]O + BrC1CC[N]CC1, 4.229
C-Br: O=C(O)N1CC[CH]CC1 + bromine atom ([Br]), 3.103
O-H: [O]C(=O)N1CCC(Br)CC1 + hydrogen atom ([H]), 4.686
C-H: O=C(O)N1[CH]CC(Br)CC1 + hydrogen atom ([H]), 4.113
C-H: O=C(O)N1C[CH]C(Br)CC1 + hydrogen atom ([H]), 4.231
C-H: O=C(O)N1CC[C](Br)CC1 + hydrogen atom ([H]), 4.237

CC(=O)OC(C)c1ccc(N)cc1:

C-C: methyl radical ([CH3]) + CC(O[C]=O)c1ccc(N)cc1, 4.043
C-O: acetyl radical (C[C]=O) + CC([O])c1ccc(N)cc1, 4.377
C-O: CC([O])=O + C[CH]c1ccc(N)cc1, 3.360
C-C: CC(=O)O[CH]c1ccc(N)cc1 + methyl radical ([CH3]), 3.369
C-C: C[CH]OC(C)=O + Nc1cc[c]cc1, 4.431
C-N: CC(=O)OC(C)c1cc[c]cc1 + amino radical ([NH2]), 4.524
C-H: [CH2]C(=O)OC(C)c1ccc(N)cc1 + hydrogen atom ([H]), 4.288
C-H: C[C](OC(C)=O)c1ccc(N)cc1 + hydrogen atom ([H]), 3.833
C-H: [CH2]C(OC(C)=O)c1ccc(N)cc1 + hydrogen atom ([H]), 4.455
C-H: CC(=O)OC(C)c1[c]cc(N)cc1 + hydrogen atom ([H]), 4.903
C-H: CC(=O)OC(C)c1c[c]c(N)cc1 + hydrogen atom ([H]), 4.913
N-H: CC(=O)OC(C)c1ccc([NH])cc1 + hydrogen atom ([H]), 3.935